## Effects of one substituent, computed (gas phase, 298.15 K, machine-learned potential, ±0.5 kcal/mol)

### Bond dissociation enthalpy

substituent,molecule,product,bond dissociation enthalpy (kcal/mol)
dimethylamino,CN(C)c1ccccc1C#N,CN(C)c1ccc[c]c1C#N + [H],113.9
tert-butyl,CC(C)(C)c1ccccc1C#N,CC(C)(C)c1ccc[c]c1C#N + [H],114.0
methylthio,CSc1ccccc1C#N,CSc1ccc[c]c1C#N + [H],114.2
amino,N#Cc1ccccc1N,N#Cc1[c]cccc1N + [H],114.2
isopropyl,CC(C)c1ccccc1C#N,CC(C)c1ccc[c]c1C#N + [H],114.2
aminomethyl,N#Cc1ccccc1CN,N#Cc1[c]cccc1CN + [H],114.2
cyclopropyl,N#Cc1ccccc1C1CC1,N#Cc1[c]cccc1C1CC1 + [H],114.2
ethyl,CCc1ccccc1C#N,CCc1ccc[c]c1C#N + [H],114.2
benzyl,N#Cc1ccccc1Cc1ccccc1,N#Cc1[c]cccc1Cc1ccccc1 + [H],114.2
mercapto,N#Cc1ccccc1S,N#Cc1[c]cccc1S + [H],114.3
methyl,Cc1ccccc1C#N,Cc1ccc[c]c1C#N + [H],114.3
phenyl,N#Cc1ccccc1-c1ccccc1,N#Cc1[c]cccc1-c1ccccc1 + [H],114.3
hydroxy,N#Cc1ccccc1O,N#Cc1[c]cccc1O + [H],114.4
methoxy,COc1ccccc1C#N,COc1ccc[c]c1C#N + [H],114.4
acetamido,CC(=O)Nc1ccccc1C#N,CC(=O)Nc1ccc[c]c1C#N + [H],114.4
hydroxymethyl,N#Cc1ccccc1CO,N#Cc1[c]cccc1CO + [H],114.4
vinyl,C=Cc1ccccc1C#N,C=Cc1ccc[c]c1C#N + [H],114.4
carbamoyl,N#Cc1ccccc1C(N)=O,N#Cc1[c]cccc1C(N)=O + [H],114.5
bromo,N#Cc1ccccc1Br,N#Cc1[c]cccc1Br + [H],114.5
acetyl,CC(=O)c1ccccc1C#N,CC(=O)c1ccc[c]c1C#N + [H],114.5
H,N#Cc1ccccc1,N#Cc1[c]cccc1 + [H],114.5
chloro,N#Cc1ccccc1Cl,N#Cc1[c]cccc1Cl + [H],114.6
ethynyl,C#Cc1ccccc1C#N,C#Cc1ccc[c]c1C#N + [H],114.6
methoxycarbonyl,COC(=O)c1ccccc1C#N,COC(=O)c1ccc[c]c1C#N + [H],114.7
acetoxy,CC(=O)Oc1ccccc1C#N,CC(=O)Oc1ccc[c]c1C#N + [H],114.7
carboxy,N#Cc1ccccc1C(=O)O,N#Cc1[c]cccc1C(=O)O + [H],114.8
formyl,N#Cc1ccccc1C=O,N#Cc1[c]cccc1C=O + [H],114.8
methylsulfonyl,CS(=O)(=O)c1ccccc1C#N,CS(=O)(=O)c1ccc[c]c1C#N + [H],114.8
fluoro,N#Cc1ccccc1F,N#Cc1[c]cccc1F + [H],114.9
trifluoromethyl,N#Cc1ccccc1C(F)(F)F,N#Cc1[c]cccc1C(F)(F)F + [H],115.1
cyano,N#Cc1ccccc1C#N,N#Cc1[c]cccc1C#N + [H],115.2
nitro,N#Cc1ccccc1[N+](=O)[O-],N#Cc1[c]cccc1[N+](=O)[O-] + [H],115.3

substituent,molecule,product,bond dissociation enthalpy (kcal/mol)
dimethylamino,CSc1cccc(N(C)C)c1,CSc1cc[c]c(N(C)C)c1 + [H],111.5
carbamoyl,CSc1cccc(C(N)=O)c1,CSc1cc[c]c(C(N)=O)c1 + [H],111.5
tert-butyl,CSc1cccc(C(C)(C)C)c1,CSc1cc[c]c(C(C)(C)C)c1 + [H],111.6
cyclopropyl,CSc1cccc(C2CC2)c1,CSc1cc[c]c(C2CC2)c1 + [H],112.4
H,CSc1ccccc1,CSc1cc[c]cc1 + [H],112.5
acetyl,CSc1cccc(C(C)=O)c1,CSc1cc[c]c(C(C)=O)c1 + [H],112.6
isopropyl,CSc1cccc(C(C)C)c1,CSc1cc[c]c(C(C)C)c1 + [H],112.7
vinyl,C=Cc1cccc(SC)c1,C=Cc1[c]ccc(SC)c1 + [H],112.9
methyl,CSc1cccc(C)c1,CSc1cc[c]c(C)c1 + [H],112.9
methylthio,CSc1cccc(SC)c1,CSc1[c]ccc(SC)c1 + [H],112.9
aminomethyl,CSc1cccc(CN)c1,CSc1cc[c]c(CN)c1 + [H],113.1
ethyl,CCc1cccc(SC)c1,CCc1[c]ccc(SC)c1 + [H],113.2
methoxy,COc1cccc(SC)c1,COc1[c]ccc(SC)c1 + [H],113.3
phenyl,CSc1cccc(-c2ccccc2)c1,CSc1cc[c]c(-c2ccccc2)c1 + [H],113.3
benzyl,CSc1cccc(Cc2ccccc2)c1,CSc1cc[c]c(Cc2ccccc2)c1 + [H],113.3
hydroxymethyl,CSc1cccc(CO)c1,CSc1cc[c]c(CO)c1 + [H],113.4
amino,CSc1cccc(N)c1,CSc1cc[c]c(N)c1 + [H],113.5
acetamido,CSc1cccc(NC(C)=O)c1,CSc1cc[c]c(NC(C)=O)c1 + [H],113.7
hydroxy,CSc1cccc(O)c1,CSc1cc[c]c(O)c1 + [H],114.1
mercapto,CSc1cccc(S)c1,CSc1cc[c]c(S)c1 + [H],114.1
formyl,CSc1cccc(C=O)c1,CSc1cc[c]c(C=O)c1 + [H],114.1
acetoxy,CSc1cccc(OC(C)=O)c1,CSc1cc[c]c(OC(C)=O)c1 + [H],114.3
methoxycarbonyl,COC(=O)c1cccc(SC)c1,COC(=O)c1[c]ccc(SC)c1 + [H],114.4
carboxy,CSc1cccc(C(=O)O)c1,CSc1cc[c]c(C(=O)O)c1 + [H],114.5
ethynyl,C#Cc1cccc(SC)c1,C#Cc1[c]ccc(SC)c1 + [H],114.7
bromo,CSc1cccc(Br)c1,CSc1cc[c]c(Br)c1 + [H],114.8
trifluoromethyl,CSc1cccc(C(F)(F)F)c1,CSc1cc[c]c(C(F)(F)F)c1 + [H],114.9
methylsulfonyl,CSc1cccc(S(C)(=O)=O)c1,CSc1cc[c]c(S(C)(=O)=O)c1 + [H],115.1
chloro,CSc1cccc(Cl)c1,CSc1cc[c]c(Cl)c1 + [H],115.2
cyano,CSc1cccc(C#N)c1,CSc1cc[c]c(C#N)c1 + [H],115.2
fluoro,CSc1cccc(F)c1,CSc1cc[c]c(F)c1 + [H],115.9
nitro,CSc1cccc([N+](=O)[O-])c1,CSc1cc[c]c([N+](=O)[O-])c1 + [H],116.2

### Hydrolysis of the C(=O)-N bond with O

substituent,molecule,product,reaction enthalpy (kcal/mol)
H,CC(=O)NCC1CO1,CC(=O)O + NCC1CO1,6.0
trimethylsilyl,C[Si](C)(C)CC(=O)NCC1CO1,C[Si](C)(C)CC(=O)O + NCC1CO1,6.3
chloromethyl,O=C(CCCl)NCC1CO1,NCC1CO1 + O=C(O)CCCl,6.7
methoxymethyl,COCCC(=O)NCC1CO1,COCCC(=O)O + NCC1CO1,7.4
4-methylphenyl,Cc1ccc(CC(=O)NCC2CO2)cc1,Cc1ccc(CC(=O)O)cc1 + NCC1CO1,8.4
4-methoxyphenyl,COc1ccc(CC(=O)NCC2CO2)cc1,COc1ccc(CC(=O)O)cc1 + NCC1CO1,8.5
methylthio,CSCC(=O)NCC1CO1,CSCC(=O)O + NCC1CO1,9.1